Computed enthalpies of isomers of C15H11NO (gas phase, 298.15 K, ±1.1 kJ/mol)

isomer	relative enthalpy (kJ/mol)
N#Cc1ccc(-c2cccc(/C=C\O)c2)cc1	0.0
N#Cc1ccc(-c2cccc(/C=C/O)c2)cc1	1.9